## Electron affinities of radicals (calculated, isolated molecules, 298.15 K, machine-learned potential, ±2 kJ/mol)

radical	anion	electron affinity (kJ/mol)
[NH]C(=S)Cc1ccc(N)cc1	[NH-]C(=S)Cc1ccc(N)cc1	271.7
[NH]c1ccc(CC(N)=S)cc1	[NH-]c1ccc(CC(N)=S)cc1	205.2
[NH]C(=S)Cc1ccc([N+](=O)[O-])cc1	[NH-]C(=S)Cc1ccc([N+](=O)[O-])cc1	316.2
[NH]C(=S)Cc1ccccc1	[NH-]C(=S)Cc1ccccc1	279.3